Isomers (computed, gas phase, 298.15 K):

C15H12N2O2 (±0.8 kcal/mol):

| isomer | relative enthalpy (kcal/mol) |
| --- | --- |
| C#Cc1cccc([C@H](O)c2ccccc2/C=N/O)n1 | 96.6 |
| C=Cc1ccc(C(=O)c2ncccc2/C=N/O)cc1 | 71.2 |
| COc1ccc2cc3cncnc3cc2c1C(C)=O | 28.0 |
| O=C(Nc1ccoc1)Nc1cccc2ccccc12 | 15.4 |
| NC(=O)c1coc(Cc2ccc3ccccc3c2)n1 | 1.5 |
| COC(=O)c1ccc2cc3cnccc3cc2c1N | 0.0 |

C13H22 (±0.2 kcal/mol):

| isomer | relative enthalpy (kcal/mol) |
| --- | --- |
| C1CC([C@@H]2CC[C@H](C3CC3)CC2)C1 | 1.5 |
| C1CC([C@@H]2CC[C@@H](C3CC3)CC2)C1 | 0.0 |

C5H10BrNOS (±0.4 kcal/mol):

| isomer | relative enthalpy (kcal/mol) |
| --- | --- |
| CN(C)CSC(=O)CBr | 13.2 |
| CSCN(C)C(=O)CBr | 2.9 |
| CSCC(=O)N(C)CBr | 0.0 |

C16H18N4O3 (±0.3 kcal/mol):

| isomer | relative enthalpy (kcal/mol) |
| --- | --- |
| O=C(N[C@H]1C[C@@H]1O[C@H]1CNCOC1)c1nccc2ccncc12 | 4.8 |
| O=C(N[C@H]1C[C@H]1O[C@H]1CNCOC1)c1nccc2ccncc12 | 1.3 |
| O=C(N[C@H]1C[C@H]1O[C@@H]1CNCOC1)c1nccc2ccncc12 | 1.2 |
| O=C(N[C@H]1C[C@@H]1O[C@@H]1CNCOC1)c1nccc2ccncc12 | 0.0 |